Calculated positions (Å) and forces (eV/Å, ±0.009), a distorted molecule. Atoms in the order of the SMILES, hydrogens last

**CP(C)C[C@@H](O)[C@@H](O)P(C)C**

Energy above the relaxed shape: 1.340 eV

atom x y z Fx Fy Fz
C1 0.863 -1.885 2.737 -1.944 -1.031 -2.701
P2 1.126 -2.409 0.898 -0.637 1.044 0.850
C3 -0.261 -3.608 0.754 1.026 1.881 -2.435
C4 0.297 -0.924 0.038 -0.656 -0.539 2.030
C5 1.235 0.238 0.009 0.938 3.143 2.467
O6 2.525 -0.003 -0.596 -1.555 1.193 -0.500
C7 0.671 1.484 -0.726 -0.606 -3.253 -0.457
O8 0.535 1.173 -2.072 1.640 -1.666 -2.166
P9 -0.854 2.122 -0.080 -2.384 0.544 1.132
C10 -0.943 3.698 -1.017 -0.271 -1.078 -2.794
C11 -2.199 1.189 -1.014 1.401 1.443 -0.872
H12 1.352 -1.015 2.966 1.706 1.979 0.485
H13 1.192 -2.698 3.335 -0.012 -0.592 0.693
H14 -0.205 -1.612 2.830 0.321 -0.668 0.241
H15 -0.234 -3.856 -0.319 -0.395 -0.078 0.339
H16 -1.202 -3.202 1.028 -0.808 0.208 0.374
H17 0.033 -4.442 1.265 0.315 -2.274 1.507
H18 -0.648 -0.688 0.682 1.569 -0.162 -1.293
H19 0.028 -1.133 -0.983 -0.335 -0.473 -0.356
H20 1.492 0.651 1.084 -0.778 -1.010 -1.600
H21 2.689 -0.887 -0.361 0.885 -1.927 0.248
H22 1.375 2.212 -0.669 2.217 2.432 0.763
H23 1.374 0.654 -2.310 -1.693 1.162 0.367
H24 -0.863 3.436 -2.159 0.275 0.601 1.987
H25 -1.891 4.221 -0.968 -0.223 -0.126 0.555
H26 -0.165 4.364 -0.710 0.545 0.389 0.033
H27 -2.347 0.230 -0.633 -0.035 -1.600 0.582
H28 -3.136 1.704 -0.912 -0.322 0.527 0.116
H29 -1.921 1.143 -2.080 -0.182 -0.068 0.406